Reaction thermochemistry (calculated, isolated molecules, 298.15 K, ±0.8 kcal/mol):

reaction: ΔH (kcal/mol); Gibbs energy of reaction (kcal/mol)
CN(C)c1ccnc(S(C)(=O)=O)c1 + chlorine (ClCl) -> CN(CCl)c1ccnc(S(C)(=O)=O)c1 + hydrogen chloride (Cl): -31.3; -30.0
CN(C)c1ccnc(S(C)(=O)=O)c1 + chlorine (ClCl) -> CN(C)c1ccnc(S(C)(=O)=O)c1Cl + hydrogen chloride (Cl): -19.6; -17.9
CN(C)c1ccnc(S(C)(=O)=O)c1 + chlorine (ClCl) -> CN(C)c1ccnc(S(=O)(=O)CCl)c1 + hydrogen chloride (Cl): -23.6; -22.7
CN(C)c1ccnc(S(C)(=O)=O)c1 + nitric acid (O[N+](=O)[O-]) -> CN(C)c1cc(S(C)(=O)=O)ncc1[N+](=O)[O-] + water (O): -22.3; -20.0
CN(C)c1ccnc(S(C)(=O)=O)c1 + chlorine (ClCl) -> CN(C)c1cc(S(C)(=O)=O)ncc1Cl + hydrogen chloride (Cl): -24.2; -22.8
CN(C)c1ccnc(S(C)(=O)=O)c1 + nitric acid (O[N+](=O)[O-]) -> CN(C)c1cc([N+](=O)[O-])nc(S(C)(=O)=O)c1 + water (O): -28.8; -27.6
COC(=O)c1cc(C#N)ccn1 + nitric acid (O[N+](=O)[O-]) -> COC(=O)c1nccc(C#N)c1[N+](=O)[O-] + water (O): -16.8; -15.4
COC(=O)c1cc(C#N)ccn1 + methane (C) -> hydrogen cyanide (C#N) + COC(=O)c1cc(C)ccn1: 4.9; 3.9
COC(=O)c1cc(C#N)ccn1 + nitric acid (O[N+](=O)[O-]) -> COC(=O)c1cc(C#N)cc([N+](=O)[O-])n1 + water (O): -25.5; -24.2
COC(=O)c1cc(C#N)ccn1 + water (O) -> methanol (CO) + N#Cc1ccnc(C(=O)O)c1: 2.8; 1.8
COC(=O)c1cc(C#N)ccn1 + chlorine (ClCl) -> N#Cc1ccnc(C(=O)OCCl)c1 + hydrogen chloride (Cl): -27.5; -26.6
COC(=O)c1cc(C#N)ccn1 + water (O) -> COC(=O)c1cc(C(N)=O)ccn1: -19.7; -8.4
COC(=O)c1cc(C#N)ccn1 + chlorine (ClCl) -> COC(=O)c1nccc(C#N)c1Cl + hydrogen chloride (Cl): -22.1; -21.7
COC(=O)c1cc(C(=O)O)ccn1 + chlorine (ClCl) -> COC(=O)c1nccc(C(=O)O)c1Cl + hydrogen chloride (Cl): -18.9; -18.6
COC(=O)c1cc(C(=O)O)ccn1 + nitric acid (O[N+](=O)[O-]) -> COC(=O)c1cc(C(=O)O)c([N+](=O)[O-])cn1 + water (O): -20.2; -18.8
COC(=O)c1cc(C(=O)O)ccn1 + methane (C) -> COC(=O)c1cc(C)ccn1 + formic acid (O=CO): 6.9; 4.1
COC(=O)c1cc(C(=O)O)ccn1 + methanol (CO) -> COC(=O)c1ccnc(C(=O)OC)c1 + water (O): -5.4; -4.2
COC(=O)c1cc(C(=O)O)ccn1 + water (O) -> methanol (CO) + O=C(O)c1ccnc(C(=O)O)c1: 2.1; 1.1
COC(=O)c1cc(C(=O)O)ccn1 + chlorine (ClCl) -> COC(=O)c1cc(C(=O)O)c(Cl)cn1 + hydrogen chloride (Cl): -23.6; -23.1
COC(=O)c1cc(C(=O)O)ccn1 -> 2-methoxycarbonylpyridine (COC(=O)c1ccccn1) + carbon dioxide (O=C=O): -6.0; -16.8
COC(=O)c1cc(C(C)=O)ccn1 + chlorine (ClCl) -> COC(=O)c1cc(C(=O)CCl)ccn1 + hydrogen chloride (Cl): -23.4; -22.6
COC(=O)c1cc(C(C)=O)ccn1 + nitric acid (O[N+](=O)[O-]) -> COC(=O)c1nccc(C(C)=O)c1[N+](=O)[O-] + water (O): -17.6; -16.1
COC(=O)c1cc(C(C)=O)ccn1 + chlorine (ClCl) -> COC(=O)c1nccc(C(C)=O)c1Cl + hydrogen chloride (Cl): -19.9; -19.4
COC(=O)c1cc(C(C)=O)ccn1 + hydrogen cyanide (C#N) -> COC(=O)c1cc(C(C)(O)C#N)ccn1: -7.3; 4.2
COC(=O)c1cc(C(C)=O)ccn1 + methanol (CO) -> COC(=O)c1cc(C(C)(O)OC)ccn1: -8.6; 4.7
COC(=O)c1cc(C(C)=O)ccn1 + methane (C) -> acetaldehyde (CC=O) + COC(=O)c1cc(C)ccn1: 8.1; 5.2
COC(=O)c1cc(C(C)=O)ccn1 + hydroxylamine (NO) -> COC(=O)c1cc(C(C)=NO)ccn1 + water (O): -11.4; -9.8
COC(=O)c1cc(C(C)=O)ccn1 + water (O) -> CC(=O)c1ccnc(C(=O)O)c1 + methanol (CO): 1.9; 0.9
COC(=O)c1cc(C(F)(F)F)ccn1 + chlorine (ClCl) -> O=C(OCCl)c1cc(C(F)(F)F)ccn1 + hydrogen chloride (Cl): -27.6; -26.7
COC(=O)c1cc(C(F)(F)F)ccn1 + chlorine (ClCl) -> COC(=O)c1nccc(C(F)(F)F)c1Cl + hydrogen chloride (Cl): -20.9; -20.3
COC(=O)c1cc(C(F)(F)F)ccn1 + nitric acid (O[N+](=O)[O-]) -> COC(=O)c1nccc(C(F)(F)F)c1[N+](=O)[O-] + water (O): -16.1; -14.6
COC(=O)c1cc(C(F)(F)F)ccn1 + chlorine (ClCl) -> COC(=O)c1cc(C(F)(F)F)c(Cl)cn1 + hydrogen chloride (Cl): -25.5; -24.9
COC(=O)c1cc(C(F)(F)F)ccn1 + water (O) -> methanol (CO) + O=C(O)c1cc(C(F)(F)F)ccn1: 2.5; 1.5
COC(=O)c1cc(C(F)(F)F)ccn1 + nitric acid (O[N+](=O)[O-]) -> COC(=O)c1cc(C(F)(F)F)c([N+](=O)[O-])cn1 + water (O): -19.6; -18.1
COC(=O)c1cc(C(F)(F)F)ccn1 + methane (C) -> COC(=O)c1cc(C)ccn1 + fluoroform (FC(F)F): 2.2; -0.3
COC(=O)c1cc(C(N)=O)ccn1 + nitric acid (O[N+](=O)[O-]) -> COC(=O)c1cc(C(N)=O)c([N+](=O)[O-])cn1 + water (O): -21.7; -20.3
COC(=O)c1cc(C(N)=O)ccn1 + chlorine (ClCl) -> COC(=O)c1nccc(C(N)=O)c1Cl + hydrogen chloride (Cl): -21.3; -20.8
COC(=O)c1cc(C(N)=O)ccn1 + water (O) -> methanol (CO) + NC(=O)c1ccnc(C(=O)O)c1: 1.8; 0.8
COC(=O)c1cc(C(N)=O)ccn1 + chlorine (ClCl) -> NC(=O)c1ccnc(C(=O)OCCl)c1 + hydrogen chloride (Cl): -27.7; -26.9
COC(=O)c1cc(C(N)=O)ccn1 + chlorine (ClCl) -> COC(=O)c1cc(C(N)=O)cc(Cl)n1 + hydrogen chloride (Cl): -29.8; -29.2
COC(=O)c1cc(C(N)=O)ccn1 + methane (C) -> COC(=O)c1cc(C)ccn1 + formamide (NC=O): 6.5; 3.4
COC(=O)c1cc(C(N)=O)ccn1 + water (O) -> COC(=O)c1cc(C(=O)O)ccn1 + ammonia (N): 1.2; 1.5